Geometry and vibrations of N#Cc1cccc(NC(=O)CC=O)c1, C10H8N2O2, computed (gas phase, Å, at the energy minimum):

22
N#Cc1cccc(NC(=O)CC=O)c1 C10H8N2O2
N -1.823 -2.564 -4.014
C -1.411 -2.360 -2.951
C -0.900 -2.103 -1.635
C -0.730 -3.154 -0.733
C -0.237 -2.873 0.532
C 0.090 -1.575 0.912
C -0.082 -0.530 0.002
N 0.218 0.810 0.285
C 0.707 1.328 1.442
O 0.969 0.690 2.444
C 0.934 2.834 1.453
C 0.666 3.692 0.249
O 0.224 3.320 -0.815
C -0.579 -0.798 -1.274
H -0.982 -4.162 -1.026
H -0.100 -3.676 1.242
H 0.473 -1.366 1.896
H 0.055 1.486 -0.452
H 1.972 3.000 1.753
H 0.345 3.242 2.279
H 0.908 4.757 0.396
H -0.717 0.004 -1.986

Harmonic vibrations (cm^-1): 27, 36, 73, 89, 129, 144, 156, 236, 255, 317, 358, 387, 464, 474, 501, 531, 559, 623, 636, 697, 724, 765, 774, 814, 818, 895, 903, 937, 938, 1009, 1009, 1028, 1046, 1113, 1183, 1192, 1245, 1274, 1286, 1342, 1350, 1360, 1418, 1435, 1450, 1527, 1608, 1641, 1659, 1748, 1778, 2282, 2966, 3047, 3082, 3188, 3199, 3219, 3256, 3493
Zero-point energy: 4.444 eV
Entropy at 298.15 K (vibrations below 60 cm^-1 counted as 60): 470.6 J/(mol K)
Rotational constants (GHz): 1.268, 0.381, 0.294